## Enthalpies of homolysis, calculated (isolated molecules, 298.15 K, some bonds left out, machine-learned potential, ±2 kJ/mol)

### O=C(O)C=CF

bond  radicals formed                     enthalpy of homolysis (kJ/mol)
C-C   O=[C]O + [CH]=CF                    451
C-O   O=[C]C=CF + hydroxyl radical, [OH]  454
O-H   [O]C(=O)C=CF + hydrogen atom, [H]   463
C-H   O=C(O)C=[C]F + hydrogen atom, [H]   477
C-H   O=C(O)[C]=CF + hydrogen atom, [H]   485
C-F   [CH]=CC(=O)O + fluorine atom, [F]   523

### C=CC(=O)OCB(O)O

bond  radicals formed                          enthalpy of homolysis (kJ/mol)
C-O   C=CC([O])=O + [CH2]B(O)O                 355
C-H   C=CC(=O)O[CH]B(O)O + hydrogen atom, [H]  385
C-O   C=C[C]=O + [O]CB(O)O                     407
C-B   [CH2]OC(=O)C=C + O[B]O                   429
C-C   vinyl radical, [CH]=C + O=[C]OCB(O)O     444
C-H   [CH]=CC(=O)OCB(O)O + hydrogen atom, [H]  471
C-H   C=[C]C(=O)OCB(O)O + hydrogen atom, [H]   475
O-H   C=CC(=O)OCB([O])O + hydrogen atom, [H]   486
B-O   C=CC(=O)OC[B]O + hydroxyl radical, [OH]  632

### C=CC(=O)OCBr

bond  radicals formed                       enthalpy of homolysis (kJ/mol)
C-Br  [CH2]OC(=O)C=C + bromine atom, [Br]   281
C-O   C=CC([O])=O + [CH2]Br                 362
C-O   C=C[C]=O + [O]CBr                     400
C-H   C=CC(=O)O[CH]Br + hydrogen atom, [H]  413
C-C   vinyl radical, [CH]=C + O=[C]OCBr     441
C-H   C=[C]C(=O)OCBr + hydrogen atom, [H]   469
C-H   [CH]=CC(=O)OCBr + hydrogen atom, [H]  469

### C=CC(=O)OCC

bond  radicals formed                         enthalpy of homolysis (kJ/mol)
C-C   [CH2]OC(=O)C=C + methyl radical, [CH3]  376
C-O   C=CC([O])=O + ethyl radical, [CH2]C     377
C-H   C=CC(=O)O[CH]C + hydrogen atom, [H]     408
C-O   C=C[C]=O + CC[O]                        418
C-H   [CH2]COC(=O)C=C + hydrogen atom, [H]    431
C-C   vinyl radical, [CH]=C + CCO[C]=O        437
C-H   C=[C]C(=O)OCC + hydrogen atom, [H]      469
C-H   [CH]=CC(=O)OCC + hydrogen atom, [H]     470

### C=CC(=O)OCC(=C)C

bond  radicals formed                            enthalpy of homolysis (kJ/mol)
C-O   C=CC([O])=O + [CH2]C(=C)C                  318
C-H   [CH2]C(=C)COC(=O)C=C + hydrogen atom, [H]  374
C-C   [CH2]OC(=O)C=C + C=[C]C                    407
C-O   C=C[C]=O + C=C(C)C[O]                      417
C-C   C=[C]COC(=O)C=C + methyl radical, [CH3]    424
C-C   vinyl radical, [CH]=C + C=C(C)CO[C]=O      437
C-H   C=[C]C(=O)OCC(=C)C + hydrogen atom, [H]    469
C-H   [CH]=CC(=O)OCC(=C)C + hydrogen atom, [H]   470
C-H   [CH]=C(C)COC(=O)C=C + hydrogen atom, [H]   471

### C=CC(=O)OCC(=O)O

bond  radicals formed                           enthalpy of homolysis (kJ/mol)
C-O   C=CC([O])=O + [CH2]C(=O)O                 347
C-C   [CH2]OC(=O)C=C + O=[C]O                   373
C-H   C=CC(=O)O[CH]C(=O)O + hydrogen atom, [H]  387
C-O   C=C[C]=O + [O]CC(=O)O                     421
C-C   vinyl radical, [CH]=C + O=[C]OCC(=O)O     445
C-O   C=CC(=O)OC[C]=O + hydroxyl radical, [OH]  457
O-H   C=CC(=O)OCC([O])=O + hydrogen atom, [H]   466
C-H   [CH]=CC(=O)OCC(=O)O + hydrogen atom, [H]  471
C-H   C=[C]C(=O)OCC(=O)O + hydrogen atom, [H]   471

### C=CC(=O)OCC(C)=O

bond  radicals formed                            enthalpy of homolysis (kJ/mol)
C-C   [CH2]OC(=O)C=C + acetyl radical, C[C]=O    339
C-O   C=CC([O])=O + [CH2]C(C)=O                  344
C-C   C=CC(=O)OC[C]=O + methyl radical, [CH3]    357
C-H   C=CC(=O)O[CH]C(C)=O + hydrogen atom, [H]   378
C-H   [CH2]C(=O)COC(=O)C=C + hydrogen atom, [H]  405
C-O   C=C[C]=O + CC(=O)C[O]                      413
C-C   vinyl radical, [CH]=C + CC(=O)CO[C]=O      444
C-H   C=[C]C(=O)OCC(C)=O + hydrogen atom, [H]    470
C-H   [CH]=CC(=O)OCC(C)=O + hydrogen atom, [H]   470

### C=CC(=O)OCC(F)F

bond  radicals formed                          enthalpy of homolysis (kJ/mol)
C-O   C=CC([O])=O + [CH2]C(F)F                 373
C-C   [CH2]OC(=O)C=C + F[CH]F                  387
C-H   C=CC(=O)O[CH]C(F)F + hydrogen atom, [H]  416
C-O   C=C[C]=O + [O]CC(F)F                     418
C-H   C=CC(=O)OC[C](F)F + hydrogen atom, [H]   428
C-C   vinyl radical, [CH]=C + O=[C]OCC(F)F     446
C-H   [CH]=CC(=O)OCC(F)F + hydrogen atom, [H]  471
C-H   C=[C]C(=O)OCC(F)F + hydrogen atom, [H]   472
C-F   C=CC(=O)OC[CH]F + fluorine atom, [F]     500